Reaction thermochemistry (computed, gas phase, 298.15 K, machine-learned potential, ±0.6 kcal/mol)

reaction: heat of reaction (kcal/mol) | Gibbs energy of reaction (kcal/mol)
CC(CCN)CN(C)C + C (methane) -> CCC(C)CN(C)C + CN (methylamine): 4.9 | 2.6
CC(CCN)CN(C)C + ClCl (chlorine) -> CC(CCN)C(Cl)N(C)C + Cl (hydrogen chloride): -35.8 | -35.0
CC(CCN)C[N+](=O)[O-] + C (methane) -> CC(C)CCN + C[N+](=O)[O-] (nitromethane): 6.0 | 2.3
CC(CCN)C[N+](=O)[O-] + ClCl (chlorine) -> NCCC(CCl)C[N+](=O)[O-] + Cl (hydrogen chloride): -28.4 | -28.5
CC(CCO)CC(=O)O + CN (methylamine) -> CNC(=O)CC(C)CCO + O (water): -9.0 | -7.9
CC(CCO)CC(=O)O -> CC(C)CCO + O=C=O (carbon dioxide): -5.7 | -17.0
CC(CCO)CC(N)=O + C (methane) -> CCCC(N)=O + CCCO (1-propanol): 7.4 | 3.3
CC(CCO)CC(N)=O -> CC(CC=O)CC(N)=O + [H][H] (hydrogen): 18.5 | 9.9